# Electron affinities of radicals (calculated, isolated molecules, 298.15 K, from a machine-learned potential, ±0.5 kcal/mol)

radical	anion	electron affinity (kcal/mol)
[NH]CC1CCCC(C(=O)O)C1	[NH-]CC1CCCC(C(=O)O)C1	21.2
[NH]CC1CCCC(C(F)(F)F)C1	[NH-]CC1CCCC(C(F)(F)F)C1	23.1
[NH]CC1CCCC(Br)C1	[NH-]CC1CCCC(Br)C1	23.8
[NH]C1CCCC(N)C1	[NH-]C1CCCC(N)C1	25.5
[NH]C1CCCC(S)C1	[NH-]C1CCCC(S)C1	25.8
[NH]C1CCCC(Cl)C1	[NH-]C1CCCC(Cl)C1	28.0
[NH]C1CCCC(O[N+](=O)[O-])C1	[NH-]C1CCCC(O[N+](=O)[O-])C1	30.7
[NH]CC1CCCC(C(N)=O)C1	[NH-]CC1CCCC(C(N)=O)C1	31.7
NCC1CCC[C](C(N)=O)C1	NCC1CCC[C-](C(N)=O)C1	33.3
NCC1CCC[C](C(=O)O)C1	NCC1CCC[C-](C(=O)O)C1	38.8
NC1CCCC([S])C1	NC1CCCC([S-])C1	50.0
[NH]C(=O)C1CCCC(CN)C1	[NH-]C(=O)C1CCCC(CN)C1	68.4
NCC1CCCC(C([O])=O)C1	NCC1CCCC(C(=O)[O-])C1	81.2